Geometry, calculated (gas phase, Å, at the energy minimum):

O=C(C[SiH3])/N=C/[N+](=O)[O-], C3H6N2O3Si

15
O=C(C[SiH3])/N=C/[N+](=O)[O-] C3H6N2O3Si
O 2.003 -0.460 0.295
C 0.902 0.009 0.167
C 0.589 1.362 -0.369
O -1.614 -2.485 3.043
H 1.411 2.032 -0.121
N -0.269 -0.774 0.425
O -2.377 -2.324 1.006
H 0.078 2.699 -2.691
C -0.402 -1.228 1.580
Si 0.396 1.329 -2.252
N -1.576 -2.088 1.884
H -0.695 0.412 -2.618
H -0.342 1.738 0.055
H 1.663 0.883 -2.855
H 0.234 -1.105 2.451

Rotational constants (GHz): 3.087, 0.601, 0.533

O=C(C[SiH3])/N=C\[N+](=O)[O-], C3H6N2O3Si

15
O=C(C[SiH3])/N=C\[N+](=O)[O-] C3H6N2O3Si
O 0.029 1.970 0.193
H 3.095 -0.663 -0.056
H -3.254 -0.993 -1.459
C 0.034 0.780 0.023
N 1.227 0.142 -0.442
H -0.875 -1.132 0.311
O 3.194 -0.324 2.338
Si -2.076 -0.118 -1.595
N 2.117 -0.182 1.784
O 1.037 -0.006 2.317
H -1.834 0.273 0.820
C -1.160 -0.112 0.056
H -1.192 -0.640 -2.652
H -2.499 1.253 -1.924
C 2.157 -0.247 0.287

Rotational constants (GHz): 3.523, 0.675, 0.667

O=C(C[SiH3])/N=C/c1ccc(Cl)cc1, C9H10ClNOSi

23
O=C(C[SiH3])/N=C/c1ccc(Cl)cc1 C9H10ClNOSi
H -1.468 -3.562 3.000
C -0.464 -1.061 0.922
C 0.943 1.284 -2.989
C 0.169 -0.242 1.863
H 1.215 3.410 -1.241
C -0.227 0.636 -2.324
C -0.383 -1.811 3.587
C -1.015 -2.639 2.670
H -1.540 -2.890 0.608
O -1.278 0.407 -2.877
C -1.050 -2.256 1.336
C -0.533 -0.686 -0.489
H 0.878 1.115 -4.062
H 2.076 3.726 -3.465
H 0.697 0.008 3.933
H 1.874 0.870 -2.600
H -1.056 -1.374 -1.158
H -0.302 3.741 -3.083
N -0.019 0.393 -0.938
Cl -0.329 -2.275 5.250
C 0.211 -0.614 3.195
H 0.622 0.681 1.531
Si 0.979 3.142 -2.670

Rotational constants (GHz): 1.842, 0.201, 0.184